Calculated positions (Å), relaxed molecules. Atoms in no particular order

atom x y z
C1 -0.556 1.499 2.048
C2 0.609 -0.287 -2.394
H3 -0.859 1.412 -0.663
H4 0.091 0.391 -3.071
H5 1.695 -0.221 -0.554
C6 -0.304 -1.409 -1.927
H7 -1.355 -1.419 -0.015
H8 0.958 -0.931 3.672
H9 1.466 1.383 -1.265
C10 -0.186 0.583 1.117
H11 -0.889 -1.841 -2.736
H12 0.311 -2.199 -1.496
O13 0.450 -0.462 1.721
H14 -2.118 -0.414 -1.235
H15 -0.239 1.447 4.283
Br16 2.138 -0.929 -3.408
C17 0.479 -0.193 3.057
C18 -1.157 -0.737 -0.839
C19 -0.342 0.503 -0.356
H20 -1.073 2.422 1.853
C21 1.000 0.412 -1.108
C22 -0.120 0.991 3.316

Bonds of each atom but hydrogen, with their lengths:
C1: C10 1.357, H20 1.076, C22 1.434
C2: H4 1.089, C6 1.520, Br16 1.944, C21 1.515
C6: C2 1.520, H11 1.088, H12 1.090, C18 1.537
C10: C1 1.357, O13 1.364, C19 1.483
O13: C10 1.364, C17 1.363
Br16: C2 1.944
C17: H8 1.073, O13 1.363, C22 1.352
C18: C6 1.537, H7 1.088, H14 1.088, C19 1.560
C19: H3 1.090, C10 1.483, C18 1.560, C21 1.541
C21: C2 1.515, H5 1.091, H9 1.088, C19 1.541
C22: C1 1.434, H15 1.076, C17 1.352

Aromatic bonds: C1:C10, C1:C22, C10:O13, O13:C17, C17:C22

C19 [C@@H]: H3, C10, C21 clockwise seen from C18

SMILES: Br[C@H]1CC[C@@H](c2ccco2)C1

Atoms in the order of the SMILES: Br16, C2, C6, C18, C19, C10, C1, C22, C17, O13, C21

atom x y z
C1 -1.315 0.073 2.194
H2 -0.398 -1.613 2.904
C3 1.266 0.376 -2.882
H4 -1.664 -1.046 3.850
N5 0.977 -0.484 -0.621
H6 0.591 1.504 -1.179
H7 -2.129 0.726 2.478
H8 -1.118 1.036 0.365
C9 0.386 -0.551 0.513
C10 -0.729 0.247 0.990
N11 -0.959 -0.824 3.173
H12 2.325 0.560 -2.706
H13 -0.579 0.334 -1.777
H14 0.791 -1.296 1.198
C15 0.488 0.494 -1.587
H16 1.165 -0.627 -3.292
H17 0.906 1.092 -3.621

Bonds of each atom but hydrogen, with their lengths:
C1: H7 1.082, C10 1.350, N11 1.375
C3: H12 1.089, C15 1.515, H16 1.088, H17 1.090
N5: C9 1.281, C15 1.459
C9: N5 1.281, C10 1.452, H14 1.090
C10: C1 1.350, H8 1.079, C9 1.452
N11: C1 1.375, H2 1.005, H4 1.002
C15: C3 1.515, N5 1.459, H6 1.094, H13 1.096

Double bonds: C1=C10, N5=C9

N5=C9 Z: C15 and C10 on the same side
C10=C1 Z: C9 and N11 on the same side

SMILES: CC/N=C\C=C/N

Atoms in the order of the SMILES: C3, C15, N5, C9, C10, C1, N11

atom x y z
H1 0.763 2.317 0.449
C2 -2.763 0.872 -0.373
H3 0.001 -0.520 2.707
C4 -0.493 0.857 -2.763
H5 -3.267 0.993 -1.324
C6 2.643 -1.624 1.350
C7 1.062 -0.274 2.779
O8 -0.759 0.971 0.893
H9 2.743 -0.828 0.626
C10 1.872 -1.493 2.429
N11 0.679 -1.127 -3.442
C12 -0.587 0.397 -1.455
C13 0.587 -1.555 -2.179
H14 -4.475 0.209 0.634
C15 0.510 1.456 1.057
H16 -1.185 2.271 -0.642
C17 0.140 0.063 -3.713
H18 1.035 -2.518 -1.971
H19 3.188 -2.540 1.167
C20 -3.423 0.440 0.697
H21 0.225 0.402 -4.737
H22 -0.063 -1.237 -0.154
C23 1.357 0.924 1.934
H24 1.242 -0.031 3.830
H25 -0.897 1.821 -3.045
H26 -2.925 0.311 1.645
H27 1.795 -2.321 3.124
C28 -1.300 1.208 -0.394
C29 -0.031 -0.842 -1.159
H30 2.326 1.396 2.027

Bonds of each atom but hydrogen, with their lengths:
C2: H5 1.083, C20 1.329, C28 1.501
C4: C12 1.390, C17 1.391, H25 1.083
C6: H9 1.081, C10 1.333, H19 1.081
C7: H3 1.092, C10 1.505, C23 1.495, H24 1.094
O8: C15 1.368, C28 1.416
C10: C6 1.333, C7 1.505, H27 1.084
N11: C13 1.337, C17 1.334
C12: C4 1.390, C28 1.514, C29 1.390
C13: N11 1.337, H18 1.082, C29 1.389
C15: H1 1.084, O8 1.368, C23 1.330
C17: C4 1.391, N11 1.334, H21 1.082
C20: C2 1.329, H14 1.079, H26 1.079
C23: C7 1.495, C15 1.330, H30 1.082
C28: C2 1.501, O8 1.416, C12 1.514, H16 1.098
C29: C12 1.390, C13 1.389, H22 1.080

Double bonds: C2=C20, C6=C10, C15=C23
Aromatic bonds: C4:C12, C4:C17, N11:C13, N11:C17, C12:C29, C13:C29

C28 [C@H]: H16, C2, C12 anticlockwise seen from O8
C23=C15 Z: C7 and O8 on the same side

SMILES: C=CC/C=C\O[C@H](C=C)c1ccncc1

Atoms in the order of the SMILES: C6, C10, C7, C23, C15, O8, C28, C2, C20, C12, C29, C13, N11, C17, C4

atom x y z
H1 -1.527 -1.175 1.131
H2 -0.145 -1.022 -1.991
Cl3 1.273 3.471 0.574
C4 -0.177 -0.327 0.062
H5 -0.669 1.649 -0.541
H6 0.937 1.126 -1.060
O7 -1.075 -0.322 1.146
N8 1.929 -1.824 0.620
H9 0.136 1.827 1.803
C10 0.227 1.112 -0.233
C11 1.020 -1.142 0.401
H12 -1.699 -0.362 -1.429
H13 -0.623 -2.875 -0.792
O14 -1.351 -2.247 -0.811
C15 -0.842 -0.974 -1.154
H16 1.750 1.294 1.297
C17 0.836 1.790 0.977

Bonds of each atom but hydrogen, with their lengths:
Cl3: C17 1.783
C4: O7 1.408, C10 1.523, C11 1.487, C15 1.530
O7: H1 0.965, C4 1.408
N8: C11 1.157
C10: C4 1.523, H5 1.089, H6 1.090, C17 1.515
C11: C4 1.487, N8 1.157
O14: H13 0.962, C15 1.413
C15: H2 1.090, C4 1.530, H12 1.088, O14 1.413
C17: Cl3 1.783, H9 1.083, C10 1.515, H16 1.088

Triple bond: N8#C11

SMILES: N#C[C@](O)(CO)CCCl

Atoms in the order of the SMILES: N8, C11, C4, O7, C15, O14, C10, C17, Cl3

atom x y z
H1 -0.277 -3.366 1.484
C2 -0.096 1.263 -0.885
H3 -0.414 1.818 -2.889
H4 1.597 0.076 -0.314
N5 0.311 -1.709 0.824
C6 0.737 0.558 0.147
C7 -0.042 -0.482 0.878
H8 -1.524 -0.795 1.969
C9 0.210 1.296 -2.179
H10 1.098 1.279 0.884
H11 -0.989 1.759 -0.526
O12 -0.602 -2.473 1.604
H13 1.095 0.801 -2.559
O14 -1.103 -0.026 1.561

Bonds of each atom but hydrogen, with their lengths:
C2: C6 1.502, C9 1.330, H11 1.083
N5: C7 1.278, O12 1.423
C6: C2 1.502, H4 1.088, C7 1.491, H10 1.092
C7: N5 1.278, C6 1.491, O14 1.342
C9: C2 1.330, H3 1.080, H13 1.083
O12: H1 0.958, N5 1.423
O14: C7 1.342, H8 0.967

Double bonds: C2=C9, N5=C7

C7=N5 Z: O14 and O12 on the same side

SMILES: C=CC/C(O)=N/O

Atoms in the order of the SMILES: C9, C2, C6, C7, O14, N5, O12

atom x y z
C1 0.557 1.439 -1.901
C2 0.096 2.462 0.359
C3 -1.519 1.882 2.038
C4 -0.987 1.679 0.773
H5 0.314 4.275 3.220
H6 -1.401 0.922 0.127
H7 1.168 1.442 -2.799
H8 1.381 -0.457 0.331
C9 -0.197 -0.622 -2.700
C10 0.561 3.417 1.270
C11 0.774 2.335 -0.928
H12 -0.659 -3.749 -1.486
N13 -1.074 2.788 2.914
H14 -1.162 -1.115 -2.788
C15 -0.451 -2.908 1.790
H16 0.122 -0.288 -3.692
H17 1.566 3.045 -1.124
C18 -0.811 -3.618 0.649
H19 1.394 4.058 1.012
C20 0.834 -1.562 -2.089
H21 -0.784 -3.238 2.762
H22 1.791 -1.042 -2.021
H23 -1.423 -4.504 0.734
C24 0.772 -1.348 0.419
H25 0.618 -1.208 2.553
C26 -0.380 -3.190 -0.602
H27 -2.354 1.276 2.370
C28 0.417 -2.053 -0.731
H29 0.968 -2.403 -2.772
O30 -0.427 0.514 -1.871
C31 -0.045 3.539 2.511
C32 0.341 -1.771 1.672

Bonds of each atom but hydrogen, with their lengths:
C1: H7 1.086, C11 1.340, O30 1.351
C2: C4 1.399, C10 1.399, C11 1.460
C3: C4 1.387, N13 1.337, H27 1.084
C4: C2 1.399, C3 1.387, H6 1.078
C9: H14 1.087, H16 1.094, C20 1.523, O30 1.425
C10: C2 1.399, H19 1.082, C31 1.386
C11: C1 1.340, C2 1.460, H17 1.082
N13: C3 1.337, C31 1.336
C15: C18 1.391, H21 1.079, C32 1.391
C18: C15 1.391, H23 1.080, C26 1.391
C20: C9 1.523, H22 1.091, C28 1.503, H29 1.092
C24: H8 1.083, C28 1.395, C32 1.391
C26: H12 1.082, C18 1.391, C28 1.394
C28: C20 1.503, C24 1.395, C26 1.394
O30: C1 1.351, C9 1.425
C31: H5 1.083, C10 1.386, N13 1.336
C32: C15 1.391, C24 1.391, H25 1.082

Double bond: C1=C11
Aromatic bonds: C2:C4, C2:C10, C3:C4, C3:N13, C10:C31, N13:C31, C15:C18, C15:C32, C18:C26, C24:C28, C24:C32, C26:C28

C1=C11 Z: O30 and C2 on the same side

SMILES: C(=C/c1ccncc1)/OCCc1ccccc1

Atoms in the order of the SMILES: C1, C11, C2, C4, C3, N13, C31, C10, O30, C9, C20, C28, C24, C32, C15, C18, C26

atom x y z
C1 1.453 -1.502 1.623
C2 -0.130 0.196 0.717
H3 4.708 -2.727 1.697
N4 -4.384 3.024 -3.857
H5 -0.196 -0.249 -1.986
C6 0.574 -0.929 0.563
H7 0.527 -1.485 -0.364
O8 3.079 -1.944 -0.072
C9 -1.966 1.734 0.114
C10 -3.661 2.540 -3.093
H11 4.153 -1.358 2.683
C12 -1.016 0.791 -0.289
C13 -0.947 0.450 -1.646
H14 -3.575 3.031 -0.477
H15 3.408 -2.931 2.906
C16 -1.813 1.016 -2.565
C17 3.842 -2.264 2.162
H18 1.568 -0.815 2.463
H19 -2.024 2.015 1.157
H20 -1.751 0.752 -3.610
C21 2.827 -1.905 1.110
C22 -2.767 1.947 -2.142
H23 1.009 -2.415 2.038
H24 -0.078 0.721 1.666
C25 -2.840 2.307 -0.797

Bonds of each atom but hydrogen, with their lengths:
C1: C6 1.491, H18 1.091, C21 1.521, H23 1.097
C2: C6 1.336, C12 1.467, H24 1.086
N4: C10 1.158
C6: C1 1.491, C2 1.336, H7 1.082
O8: C21 1.209
C9: C12 1.398, H19 1.082, C25 1.386
C10: N4 1.158, C22 1.434
C12: C2 1.467, C9 1.398, C13 1.401
C13: H5 1.081, C12 1.401, C16 1.384
C16: C13 1.384, H20 1.080, C22 1.399
C17: H3 1.087, H11 1.090, H15 1.089, C21 1.505
C21: C1 1.521, O8 1.209, C17 1.505
C22: C10 1.434, C16 1.399, C25 1.394
C25: C9 1.386, H14 1.080, C22 1.394

Double bonds: C2=C6, O8=C21
Triple bond: N4#C10
Aromatic bonds: C9:C12, C9:C25, C12:C13, C13:C16, C16:C22, C22:C25

C6=C2 E: C1 and C12 on opposite sides

SMILES: CC(=O)C/C=C/c1ccc(C#N)cc1

Atoms in the order of the SMILES: C17, C21, O8, C1, C6, C2, C12, C9, C25, C22, C10, N4, C16, C13

atom x y z
H1 -2.876 1.484 -1.631
O2 1.037 -0.011 -1.679
H3 0.169 -1.550 2.920
H4 -0.028 -2.112 1.264
C5 -1.801 1.322 -1.561
F6 1.002 -1.439 -3.395
H7 2.179 -0.180 2.290
C8 0.200 0.050 1.465
C9 -1.306 1.356 -0.143
C10 -0.292 -1.316 1.960
H11 0.190 2.094 2.199
H12 2.108 0.947 0.926
H13 -1.375 -1.315 2.089
F14 2.792 -0.351 -2.883
C15 -0.462 0.358 0.144
H16 2.038 -0.792 0.642
H17 -2.211 -0.780 -1.825
C18 1.710 -0.920 -2.379
C19 -1.393 -0.085 -2.016
H20 -1.237 1.157 2.666
C21 -0.232 -0.464 -1.103
H22 -0.148 -1.534 -0.925
C23 1.724 0.003 1.315
H24 -1.124 -0.157 -3.067
C25 -0.160 1.107 2.505
F26 2.103 -1.966 -1.633
H27 -1.319 2.099 -2.158
H28 -1.602 2.127 0.554
H29 0.312 0.860 3.456

Bonds of each atom but hydrogen, with their lengths:
O2: C18 1.330, C21 1.465
C5: H1 1.089, C9 1.502, C19 1.534, H27 1.092
F6: C18 1.343
C8: C10 1.534, C15 1.509, C23 1.532, C25 1.526
C9: C5 1.502, C15 1.338, H28 1.081
C10: H3 1.090, H4 1.090, C8 1.534, H13 1.091
F14: C18 1.322
C15: C8 1.509, C9 1.338, C21 1.511
C18: O2 1.330, F6 1.343, F14 1.322, F26 1.344
C19: C5 1.534, H17 1.090, C21 1.525, H24 1.087
C21: O2 1.465, C15 1.511, C19 1.525, H22 1.088
C23: H7 1.091, C8 1.532, H12 1.091, H16 1.088
C25: C8 1.526, H11 1.091, H20 1.090, H29 1.090
F26: C18 1.344

Double bond: C9=C15

SMILES: CC(C)(C)C1=CCC[C@H]1OC(F)(F)F

Atoms in the order of the SMILES: C10, C8, C23, C25, C15, C9, C5, C19, C21, O2, C18, F26, F14, F6